Computed bond dissociation enthalpy by substituent (isolated molecules, 298.15 K, machine-learned potential, ±2 kJ/mol)

substituent	molecule	product	bond dissociation enthalpy (kJ/mol)
dimethylamino	CN(C)c1cccc(NCC=O)c1	CN(C)c1[c]c(NCC=O)ccc1 + [H]	466.1
vinyl	C=Cc1cccc(NCC=O)c1	C=Cc1[c]c(NCC=O)ccc1 + [H]	469.7
isopropyl	CC(C)c1cccc(NCC=O)c1	CC(C)c1[c]c(NCC=O)ccc1 + [H]	470.9
aminomethyl	NCc1cccc(NCC=O)c1	NCc1[c]c(NCC=O)ccc1 + [H]	471.8
benzyl	O=CCNc1cccc(Cc2ccccc2)c1	O=CCNc1[c]c(Cc2ccccc2)ccc1 + [H]	472.8
methylthio	CSc1cccc(NCC=O)c1	CSc1[c]c(NCC=O)ccc1 + [H]	473.4
bromo	O=CCNc1cccc(Br)c1	O=CCNc1[c]c(Br)ccc1 + [H]	476.8
fluoro	O=CCNc1cccc(F)c1	O=CCNc1[c]c(F)ccc1 + [H]	483.0